Proton affinities, calculated (gas phase, 298.15 K, ±0.02 eV):

CN(C)c1cncc(-c2ccccc2)c1:

ion formed,atom,proton affinity (eV)
CN(C)c1c[nH+]cc(-c2ccccc2)c1,N,10.227
C[NH+](C)c1cncc(-c2ccccc2)c1,N,9.603

CN(C)c1cncc(Br)c1:

ion formed,atom,proton affinity (eV)
CN(C)c1c[nH+]cc(Br)c1,N,9.888
C[NH+](C)c1cncc(Br)c1,N,9.338

CN(C)c1cncc(C#N)c1:

ion formed,atom,proton affinity (eV)
CN(C)c1c[nH+]cc(C#N)c1,N,9.585
C[NH+](C)c1cncc(C#N)c1,N,9.076
CN(C)c1cncc(C#[NH+])c1,N,8.507

CN(C)c1cncc(C=O)c1:

ion formed,atom,proton affinity (eV)
CN(C)c1c[nH+]cc(C=O)c1,N,9.823
C[NH+](C)c1cncc(C=O)c1,N,9.307
CN(C)c1cncc(C=[OH+])c1,O,8.698

CN(C)c1cncc(CN)c1:

ion formed,atom,proton affinity (eV)
CN(C)c1c[nH+]cc(CN)c1,N,10.298
C[NH+](C)c1cncc(CN)c1,N,9.700
CN(C)c1cncc(C[NH3+])c1,N,9.596

CN(C)c1cncc(CO)c1:

ion formed,atom,proton affinity (eV)
CN(C)c1c[nH+]cc(CO)c1,N,10.223
C[NH+](C)c1cncc(CO)c1,N,9.654
CN(C)c1cncc(C[OH2+])c1,O,8.341

CN(C)c1cncc(Cc2ccccc2)c1:

ion formed,atom,proton affinity (eV)
CN(C)c1c[nH+]cc(Cc2ccccc2)c1,N,10.283
C[NH+](C)c1cncc(Cc2ccccc2)c1,N,9.689

CN(C)c1cncc(N)c1:

ion formed,atom,proton affinity (eV)
CN(C)c1c[nH+]cc(N)c1,N,10.293
C[NH+](C)c1cncc(N)c1,N,9.683
CN(C)c1cncc([NH3+])c1,N,9.188